# Calculated bond lengths and angles (gas phase, atoms numbered as in the SMILES, hydrogens last)

## O/N=C\COC(F)(F)F

| bond | length (Å) |
| --- | --- |
| O1-N2 | 1.402 |
| N2=C3 | 1.273 |
| C3-C4 | 1.491 |
| C4-O5 | 1.434 |
| O5-C6 | 1.339 |
| C6-F7 | 1.338 |
| C6-F8 | 1.337 |
| C6-F9 | 1.319 |
| O1-H10 | 0.960 |
| C3-H11 | 1.081 |
| C4-H12 | 1.090 |
| C4-H13 | 1.089 |

| angle | value (degrees) |
| --- | --- |
| O1-N2-C3 | 109.9 |
| N2-C3-C4 | 124.2 |
| C3-C4-O5 | 106.2 |
| C4-O5-C6 | 114.7 |
| O5-C6-F7 | 112.4 |
| O5-C6-F8 | 112.5 |
| O5-C6-F9 | 108.3 |
| F7-C6-F8 | 106.6 |
| F7-C6-F9 | 108.4 |
| F8-C6-F9 | 108.5 |

## CN(C)[C@H]1CNCC[C@@H]1COCC(F)(F)F

| bond | length (Å) |
| --- | --- |
| C1-N2 | 1.453 |
| N2-C3 | 1.451 |
| N2-C4 | 1.464 |
| C4-C5 | 1.532 |
| C5-N6 | 1.457 |
| N6-C7 | 1.458 |
| C7-C8 | 1.518 |
| C8-C9 | 1.529 |
| C9-C10 | 1.513 |
| C10-O11 | 1.421 |
| O11-C12 | 1.393 |
| C12-C13 | 1.508 |
| C13-F14 | 1.340 |
| C13-F15 | 1.333 |
| C13-F16 | 1.333 |
| C9-C4 | 1.531 |
| C1-H17 | 1.099 |
| C1-H18 | 1.090 |
| C1-H19 | 1.088 |
| C3-H20 | 1.090 |
| C3-H21 | 1.100 |
| C3-H22 | 1.089 |
| C4-H23 | 1.095 |
| C5-H24 | 1.090 |
| C5-H25 | 1.101 |
| N6-H26 | 1.011 |
| C7-H27 | 1.089 |
| C7-H28 | 1.102 |
| C8-H29 | 1.089 |
| C8-H30 | 1.094 |
| C9-H31 | 1.095 |
| C10-H32 | 1.092 |
| C10-H33 | 1.099 |
| C12-H34 | 1.095 |
| C12-H35 | 1.095 |

| angle | value (degrees) |
| --- | --- |
| C1-N2-C3 | 110.2 |
| C1-N2-C4 | 114.7 |
| C3-N2-C4 | 112.4 |
| N2-C4-C5 | 115.2 |
| N2-C4-C9 | 112.1 |
| C5-C4-C9 | 109.3 |
| C4-C5-N6 | 109.0 |
| C5-N6-C7 | 110.9 |
| N6-C7-C8 | 109.3 |
| C7-C8-C9 | 111.3 |
| C8-C9-C10 | 111.3 |
| C8-C9-C4 | 109.6 |
| C10-C9-C4 | 110.8 |
| C9-C10-O11 | 108.5 |

## COC(=O)C1=CC1

| bond | length (Å) |
| --- | --- |
| C1-O2 | 1.432 |
| O2-C3 | 1.341 |
| C3=O4 | 1.205 |
| C3-C5 | 1.461 |
| C5=C6 | 1.296 |
| C6-C7 | 1.511 |
| C7-C5 | 1.497 |
| C1-H8 | 1.087 |
| C1-H9 | 1.083 |
| C1-H10 | 1.087 |
| C6-H11 | 1.073 |
| C7-H12 | 1.084 |
| C7-H13 | 1.084 |

| angle | value (degrees) |
| --- | --- |
| C1-O2-C3 | 114.0 |
| O2-C3-O4 | 124.3 |
| O2-C3-C5 | 111.2 |
| O4-C3-C5 | 124.5 |
| C3-C5-C6 | 149.7 |
| C3-C5-C7 | 145.2 |
| C6-C5-C7 | 65.0 |
| C5-C6-C7 | 63.9 |
| C6-C7-C5 | 51.1 |

## Cc1ccc(C(=O)O)cc1C(=O)/C=N/O

| bond | length (Å) |
| --- | --- |
| C1-C2 | 1.502 |
| C2:C3 | 1.394 |
| C3:C4 | 1.388 |
| C4:C5 | 1.392 |
| C5-C6 | 1.481 |
| C6=O7 | 1.205 |
| C6-O8 | 1.349 |
| C5:C9 | 1.391 |
| C9:C10 | 1.392 |
| C10-C11 | 1.490 |
| C11=O12 | 1.217 |
| C11-C13 | 1.487 |
| C13=N14 | 1.277 |
| N14-O15 | 1.384 |
| C10:C2 | 1.408 |
| C1-H16 | 1.088 |
| C1-H17 | 1.088 |
| C1-H18 | 1.088 |
| C3-H19 | 1.082 |
| C4-H20 | 1.080 |
| O8-H21 | 0.965 |
| C9-H22 | 1.079 |
| C13-H23 | 1.086 |
| O15-H24 | 0.961 |

| angle | value (degrees) |
| --- | --- |
| C1-C2-C3 | 119.1 |
| C1-C2-C10 | 122.8 |
| C3-C2-C10 | 118.0 |
| C2-C3-C4 | 121.8 |
| C3-C4-C5 | 119.6 |
| C4-C5-C6 | 122.4 |
| C4-C5-C9 | 119.6 |
| C6-C5-C9 | 118.0 |
| C5-C6-O7 | 124.8 |
| C5-C6-O8 | 112.8 |
| O7-C6-O8 | 122.3 |
| C5-C9-C10 | 120.7 |
| C9-C10-C11 | 119.4 |
| C9-C10-C2 | 120.2 |

## Cc1ccc(C(=O)O)cc1C(=O)/C=N\O

| bond | length (Å) |
| --- | --- |
| C1-C2 | 1.501 |
| C2:C3 | 1.396 |
| C3:C4 | 1.386 |
| C4:C5 | 1.392 |
| C5-C6 | 1.481 |
| C6=O7 | 1.205 |
| C6-O8 | 1.349 |
| C5:C9 | 1.388 |
| C9:C10 | 1.395 |
| C10-C11 | 1.483 |
| C11=O12 | 1.215 |
| C11-C13 | 1.509 |
| C13=N14 | 1.276 |
| N14-O15 | 1.396 |
| C10:C2 | 1.409 |
| C1-H16 | 1.088 |
| C1-H17 | 1.088 |
| C1-H18 | 1.088 |
| C3-H19 | 1.081 |
| C4-H20 | 1.081 |
| O8-H21 | 0.965 |
| C9-H22 | 1.080 |
| C13-H23 | 1.082 |
| O15-H24 | 0.960 |

| angle | value (degrees) |
| --- | --- |
| C1-C2-C3 | 118.8 |
| C1-C2-C10 | 123.4 |
| C3-C2-C10 | 117.8 |
| C2-C3-C4 | 121.9 |
| C3-C4-C5 | 119.8 |
| C4-C5-C6 | 118.4 |
| C4-C5-C9 | 119.4 |
| C6-C5-C9 | 122.2 |
| C5-C6-O7 | 124.6 |
| C5-C6-O8 | 112.9 |
| O7-C6-O8 | 122.4 |
| C5-C9-C10 | 120.8 |
| C9-C10-C11 | 118.0 |
| C9-C10-C2 | 120.3 |

## C[C@H](NCc1cncnc1)[C@H]1C[C@@H](C(=O)O)CCNN1

| bond | length (Å) |
| --- | --- |
| C1-C2 | 1.522 |
| C2-N3 | 1.465 |
| N3-C4 | 1.462 |
| C4-C5 | 1.507 |
| C5:C6 | 1.390 |
| C6:N7 | 1.335 |
| N7:C8 | 1.332 |
| C8:N9 | 1.334 |
| N9:C10 | 1.332 |
| C2-C11 | 1.536 |
| C11-C12 | 1.522 |
| C12-C13 | 1.540 |
| C13-C14 | 1.508 |
| C14=O15 | 1.203 |
| C14-O16 | 1.353 |
| C13-C17 | 1.527 |
| C17-C18 | 1.529 |
| C18-N19 | 1.458 |
| N19-N20 | 1.424 |
| C10:C5 | 1.391 |
| N20-C11 | 1.458 |
| C1-H21 | 1.088 |
| C1-H22 | 1.091 |
| C1-H23 | 1.087 |
| C2-H24 | 1.099 |
| N3-H25 | 1.012 |
| C4-H26 | 1.090 |
| C4-H27 | 1.090 |
| C6-H28 | 1.085 |
| C8-H29 | 1.081 |
| C10-H30 | 1.085 |
| C11-H31 | 1.106 |
| C12-H32 | 1.093 |
| C12-H33 | 1.091 |
| C13-H34 | 1.095 |
| O16-H35 | 0.965 |
| C17-H36 | 1.089 |
| C17-H37 | 1.091 |
| C18-H38 | 1.090 |
| C18-H39 | 1.092 |
| N19-H40 | 1.017 |
| N20-H41 | 1.013 |

| angle | value (degrees) |
| --- | --- |
| C1-C2-N3 | 107.8 |
| C1-C2-C11 | 113.3 |
| N3-C2-C11 | 109.1 |
| C2-N3-C4 | 116.1 |
| N3-C4-C5 | 114.7 |
| C4-C5-C6 | 123.0 |
| C4-C5-C10 | 121.7 |
| C6-C5-C10 | 115.3 |
| C5-C6-N7 | 123.0 |
| C6-N7-C8 | 115.8 |
| N7-C8-N9 | 127.0 |
| C8-N9-C10 | 115.7 |
| N9-C10-C5 | 123.2 |
| C2-C11-C12 | 111.5 |